Calculated geometry and vibrations (gas phase, Å, at the energy minimum)

**C=C[C@H](N/C=C\C#N)c1ccc(C)cc1, C13H14N2**

29
C=C[C@H](N/C=C\C#N)c1ccc(C)cc1
H 0.10 -2.92 -4.14
H 0.26 -1.29 -4.79
C 2.53 1.46 2.57
H 3.56 1.15 2.54
H -0.03 1.87 2.40
H 0.78 0.63 -3.17
C -0.24 -2.19 -1.62
N 0.30 1.20 1.71
C 1.60 0.84 1.80
C -0.72 0.26 1.24
C 2.15 2.54 3.41
H 1.66 -2.10 -4.09
H -3.06 -0.17 2.59
H -2.07 1.82 0.47
C 0.13 0.51 -1.13
C -0.35 -0.31 -0.11
H -0.39 -3.25 -1.80
C 0.42 -0.02 -2.38
H 1.90 0.02 1.17
C -3.09 0.66 1.89
H -0.83 -0.57 1.95
N 1.77 3.41 4.07
H -0.90 -2.31 0.42
C -2.03 0.99 1.17
C -0.53 -1.66 -0.37
C 0.58 -1.95 -3.99
H 0.29 1.56 -0.94
H -4.03 1.20 1.80
C 0.24 -1.38 -2.65

Frequencies (harmonic, cm-1): 22, 30, 38, 58, 63, 85, 104, 152, 191, 228, 314, 322, 338, 340, 389, 413, 423, 453, 536, 547, 602, 637, 648, 666, 690, 731, 780, 790, 832, 849, 857, 952, 952, 961, 972, 986, 990, 1010, 1013, 1039, 1066, 1098, 1128, 1166, 1180, 1200, 1234, 1243, 1279, 1308, 1319, 1323, 1335, 1371, 1414, 1419, 1445, 1460, 1488, 1496, 1503, 1553, 1626, 1664, 1682, 1695, 2253, 3000, 3040, 3107, 3129, 3146, 3162, 3168, 3171, 3184, 3189, 3198, 3242, 3245, 3565
Zero-point energy: 625.0 kJ/mol
Entropy at 298.15 K (vibrations below 60 cm^-1 counted as 60): 522.9 J/(mol K)
Rotational constants (GHz): 0.994, 0.316, 0.263

**C=C[C@H](N/C=C\C#N)c1ccc(Cl)cc1, C12H11ClN2**

26
C=C[C@H](N/C=C\C#N)c1ccc(Cl)cc1
H -0.79 0.46 -1.36
H -2.45 1.32 2.88
C -1.20 -2.87 -0.96
H -0.53 -4.03 0.71
H 2.71 0.52 -0.20
H 1.29 0.16 1.70
H 0.42 -2.06 1.88
C 1.50 2.98 -2.18
C -1.28 -1.61 -1.55
C 2.06 1.31 -0.56
C -0.05 -1.94 0.92
C 0.45 0.52 1.10
C -0.74 -0.52 -0.89
C -1.81 0.80 2.19
H 3.28 1.76 -2.22
C -0.54 1.17 2.04
N 0.98 1.56 0.23
C -0.12 -0.67 0.35
H -1.75 -1.50 -2.51
H -0.14 2.01 2.60
N 0.72 3.77 -2.52
H -2.23 -0.03 1.65
C -0.59 -3.04 0.27
Cl -1.86 -4.24 -1.78
C 2.38 1.98 -1.69
H 0.31 2.22 -0.13

Frequencies (harmonic, cm-1): 22, 30, 48, 63, 85, 105, 161, 170, 221, 284, 318, 335, 345, 380, 412, 425, 481, 512, 551, 574, 622, 638, 646, 695, 717, 743, 759, 825, 843, 857, 952, 961, 964, 974, 983, 990, 1022, 1034, 1084, 1115, 1123, 1136, 1175, 1199, 1233, 1278, 1301, 1318, 1328, 1331, 1367, 1419, 1438, 1452, 1491, 1531, 1622, 1646, 1682, 1694, 2254, 3012, 3152, 3164, 3174, 3184, 3189, 3212, 3214, 3247, 3248, 3565
Zero-point energy: 528.3 kJ/mol
Entropy at 298.15 K (vibrations below 60 cm^-1 counted as 60): 508.7 J/(mol K)
Rotational constants (GHz): 0.798, 0.289, 0.243

**C=C[C@H](N/C=C/C#N)c1ccc(F)cc1, C12H11FN2**

26
C=C[C@H](N/C=C/C#N)c1ccc(F)cc1
H 2.83 -1.59 -1.40
F -1.74 4.26 -0.20
H 0.73 3.66 0.25
N 1.92 -1.03 -4.65
C 0.01 -1.33 2.01
H -1.31 -2.96 1.83
H -0.79 -2.52 3.55
C 0.52 1.51 0.38
N 1.49 -1.19 0.12
C -0.73 -2.32 2.49
C 1.03 -0.88 -2.23
C 1.82 -1.24 -1.20
C -1.29 3.01 -0.02
H 1.57 1.33 0.55
H -2.40 -0.17 0.02
C 0.06 2.81 0.21
H 0.58 -0.69 2.68
C 0.11 -0.99 0.55
C -2.19 1.96 -0.10
C -0.36 0.43 0.31
H -3.23 2.16 -0.29
C 1.53 -0.96 -3.56
H 0.03 -0.51 -2.10
C -1.71 0.67 0.08
H -0.54 -1.67 -0.01
H 2.05 -1.76 0.73

Frequencies (harmonic, cm-1): 29, 34, 63, 77, 116, 134, 166, 184, 229, 272, 305, 372, 385, 405, 421, 429, 447, 508, 520, 538, 596, 641, 674, 690, 734, 782, 802, 833, 849, 864, 955, 957, 964, 976, 981, 1015, 1032, 1034, 1078, 1114, 1168, 1174, 1207, 1254, 1268, 1292, 1313, 1316, 1321, 1326, 1351, 1367, 1449, 1461, 1520, 1551, 1646, 1658, 1690, 1694, 2267, 2991, 3146, 3156, 3174, 3192, 3195, 3215, 3217, 3218, 3243, 3635
Zero-point energy: 531.6 kJ/mol
Entropy at 298.15 K (vibrations below 60 cm^-1 counted as 60): 497.6 J/(mol K)
Rotational constants (GHz): 0.643, 0.423, 0.290

**C=C[C@H](N/C=C\C#N)c1ccc(F)cc1, C12H11FN2**

26
C=C[C@H](N/C=C\C#N)c1ccc(F)cc1
H -0.50 -1.08 2.18
C -2.60 -2.08 -0.20
C 1.20 -1.08 4.00
N 0.03 -0.61 1.45
C -0.46 -0.84 0.09
C 0.18 2.65 -1.29
C -0.14 1.62 -0.42
C 0.71 1.03 -3.01
C 0.60 2.33 -2.57
H -2.07 -2.96 -0.54
C -0.05 0.29 -0.83
H 0.46 -1.02 -2.44
H -2.49 -0.09 0.48
H 1.93 -0.07 0.86
C -1.95 -0.97 0.14
H -0.46 1.84 0.59
H 0.12 3.69 -0.99
H 3.00 -0.38 3.03
H -3.68 -2.13 -0.16
H -0.05 -1.78 -0.31
F 0.93 3.33 -3.41
H 1.05 0.82 -4.01
C 1.35 -0.43 1.70
C 1.96 -0.61 2.90
N 0.52 -1.48 4.86
C 0.38 0.01 -2.12

Frequencies (harmonic, cm-1): 26, 37, 57, 63, 86, 105, 158, 199, 234, 314, 327, 358, 359, 421, 423, 437, 457, 542, 547, 601, 636, 643, 665, 693, 734, 784, 800, 834, 851, 861, 951, 954, 959, 971, 983, 985, 1013, 1033, 1099, 1112, 1164, 1175, 1180, 1232, 1268, 1278, 1308, 1318, 1320, 1324, 1368, 1414, 1450, 1461, 1488, 1551, 1646, 1658, 1683, 1695, 2254, 3000, 3147, 3161, 3180, 3191, 3197, 3216, 3218, 3243, 3246, 3566
Zero-point energy: 531.8 kJ/mol
Entropy at 298.15 K (vibrations below 60 cm^-1 counted as 60): 501.1 J/(mol K)
Rotational constants (GHz): 1.003, 0.307, 0.257

**C=C[C@H](N/C=C/C(=C)C)C(=C)C, C11H17N**

29
C=C[C@H](N/C=C/C(=C)C)C(=C)C
H -2.94 1.59 1.87
C 1.56 -0.09 0.80
H 1.60 1.24 -0.88
C -3.29 1.81 0.87
H 2.99 0.17 -0.78
H -4.14 2.47 0.77
H 2.86 1.55 0.32
C 1.79 -2.47 0.02
H 0.94 -0.43 2.79
H -2.39 2.07 -2.18
H 3.50 -1.77 1.05
H 3.64 -3.44 0.27
H 2.03 1.05 2.51
C 0.85 -1.31 0.25
N 0.15 -1.08 -1.00
C 3.05 -2.56 0.47
C -0.89 -0.17 -1.08
C 2.30 0.76 -0.19
H 0.73 -1.12 -1.82
H 0.11 -1.63 0.98
H -3.47 0.69 -2.11
H -4.03 2.27 -1.55
C 1.51 0.19 2.10
C -2.68 1.28 -0.20
H -1.21 0.21 0.97
H -1.20 0.03 -2.09
C -1.54 0.40 -0.04
H 1.37 -3.29 -0.55
C -3.17 1.60 -1.59

Frequencies (harmonic, cm-1): 46, 52, 71, 89, 124, 170, 175, 191, 220, 222, 239, 271, 343, 398, 417, 442, 450, 498, 513, 553, 583, 653, 662, 708, 734, 834, 839, 874, 879, 919, 952, 958, 964, 995, 1000, 1018, 1028, 1046, 1065, 1067, 1072, 1127, 1230, 1294, 1303, 1313, 1328, 1339, 1355, 1361, 1408, 1415, 1446, 1448, 1455, 1488, 1491, 1502, 1505, 1518, 1661, 1689, 1702, 1705, 3014, 3029, 3030, 3090, 3092, 3128, 3130, 3135, 3144, 3147, 3158, 3180, 3185, 3224, 3234, 3243, 3611
Zero-point energy: 665.1 kJ/mol
Entropy at 298.15 K (vibrations below 60 cm^-1 counted as 60): 489.4 J/(mol K)
Rotational constants (GHz): 1.763, 0.463, 0.424

**C=C[C@H](N/C=C\C(=C)C)OC, C9H15NO**

26
C=C[C@H](N/C=C\C(=C)C)OC
C -2.94 -0.71 0.08
H 4.37 -0.11 1.62
H -0.30 2.13 -1.18
H 4.47 -0.32 -0.21
C 0.56 -0.38 -1.01
O -2.16 1.35 -0.63
H -3.92 -0.27 -0.04
H 0.30 -0.48 -2.06
C -2.77 -1.78 0.85
C 1.87 -0.33 -0.69
H -0.42 -0.15 0.78
H 2.36 0.06 2.72
H -1.87 -0.34 -1.74
C -1.35 2.14 -1.48
H 1.06 -0.90 2.03
N -0.55 -0.37 -0.19
C 1.71 -0.04 1.86
C 2.52 -0.20 0.60
C 3.86 -0.21 0.68
H 1.08 0.85 1.81
H -3.60 -2.23 1.37
H -1.43 1.80 -2.51
H -1.73 3.16 -1.42
H -1.80 -2.23 0.97
C -1.85 -0.03 -0.69
H 2.54 -0.41 -1.54

Frequencies (harmonic, cm-1): 35, 44, 92, 96, 114, 127, 216, 232, 248, 293, 330, 341, 361, 432, 450, 492, 531, 566, 614, 662, 699, 745, 796, 818, 882, 952, 961, 963, 985, 1001, 1023, 1029, 1066, 1072, 1129, 1149, 1185, 1210, 1219, 1306, 1313, 1342, 1350, 1364, 1401, 1434, 1445, 1458, 1478, 1499, 1502, 1511, 1520, 1525, 1654, 1696, 1703, 2983, 3001, 3022, 3076, 3085, 3125, 3145, 3147, 3154, 3162, 3183, 3188, 3238, 3248, 3638
Zero-point energy: 592.5 kJ/mol
Entropy at 298.15 K (vibrations below 60 cm^-1 counted as 60): 466.1 J/(mol K)
Rotational constants (GHz): 1.682, 0.589, 0.499